Reaction energies (calculated, isolated molecules, 298.15 K, ±0.5 kcal/mol)

reaction	ΔH (kcal/mol)
CC(O)C(O)CCO + ClCl (chlorine) → CC(O)C(O)C(Cl)CO + Cl (hydrogen chloride)	-30.0
CC(O)C(O)CF → C=CC(O)CF + O (water)	14.1
CC(O)C(O)CO + C (methane) → CC (ethane) + OCC(O)CO (glycerol)	6.9
CC(O)C(O)O + ClCl (chlorine) → CC(O)C(O)(O)Cl + Cl (hydrogen chloride)	-34.0
CC(O)C(O)S(C)(=O)=O → CC=C(O)S(C)(=O)=O + O (water)	12.2
CC(O)C(O)[N+](=O)[O-] + 3 [H][H] (hydrogen) → CC(O)C(N)O + 2 O (water)	-107.2
CCC(O)C(O)COC + C (methane) → CC (ethane) + COCC(O)C(C)O	2.5
CCC(O)C(O)P(C)C + ClCl (chlorine) → CCC(O)C(O)P(C)CCl + Cl (hydrogen chloride)	-26.4